Electron affinities of radicals (computed, isolated molecules, 298.15 K, ±2 kJ/mol)

radical: anion | electron affinity (kJ/mol)
- COC(=O)[C]1CCN(Cc2ccccc2)CC1: COC(=O)[C-]1CCN(Cc2ccccc2)CC1 | 152.3
- [CH2]C(=O)NCNC(=O)NCBr: [CH2-]C(=O)NCNC(=O)NCBr | 234.6
- CC(=O)[N]CNC(=O)NCBr: CC(=O)[N-]CNC(=O)NCBr | 322.7
- CC(=O)NC[N]C(=O)NCBr: CC(=O)NC[N-]C(=O)NCBr | 331.0